A relaxed molecule, calculated positions (Å). Atoms in the order of the SMILES, hydrogens last

C=C[C@@H](Br)OC/C=C\c1ccc(C(F)(F)F)cc1

Bonds of each atom but hydrogen, with their lengths:
C1: C2 1.331, H19 1.079, H20 1.080
C2: C1 1.331, C3 1.485, H21 1.081
C3: C2 1.485, Br4 2.021, O5 1.363, H22 1.090
Br4: C3 2.021
O5: C3 1.363, C6 1.433
C6: O5 1.433, C7 1.493, H23 1.093, H24 1.092
C7: C6 1.493, C8 1.339, H25 1.082
C8: C7 1.339, C9 1.472, H26 1.084
C9: C8 1.472, C10 1.400, C18 1.397
C10: C9 1.400, C11 1.387, H27 1.080
C11: C10 1.387, C12 1.392, H28 1.080
C12: C11 1.392, C13 1.500, C17 1.390
C13: C12 1.500, F14 1.339, F15 1.336, F16 1.340
F14: C13 1.339
F15: C13 1.336
F16: C13 1.340
C17: C12 1.390, C18 1.387, H29 1.080
C18: C9 1.397, C17 1.387, H30 1.082

Angles: C1–C2–C3 123°, C2–C3–Br4 107°, C2–C3–O5 112°, Br4–C3–O5 111°, C3–O5–C6 114°, O5–C6–C7 109°, C6–C7–C8 125°, C7–C8–C9 127°, C8–C9–C10 122°, C8–C9–C18 119°, C10–C9–C18 119°, C9–C10–C11 120°, C10–C11–C12 120°, C11–C12–C13 119°, C11–C12–C17 120°, C13–C12–C17 121°, C12–C13–F14 112°, C12–C13–F15 112°, C12–C13–F16 112°, F14–C13–F15 107°, F14–C13–F16 107°, F15–C13–F16 107°, C12–C17–C18 119°, C9–C18–C17 121°

C3 [C@@H]: H22, Br4, O5 clockwise seen from C2
C7=C8 Z: C6 and C9 on the same side

C1: at (1.292, 4.315, -0.761)
C2: at (-0.023, 4.198, -0.931)
C3: at (-0.849, 3.172, -0.246)
Br4: at (-1.761, 2.096, -1.694)
O5: at (-0.098, 2.371, 0.562)
C6: at (-0.865, 1.519, 1.422)
C7: at (0.062, 0.855, 2.386)
C8: at (0.587, -0.368, 2.239)
C9: at (0.413, -1.281, 1.098)
C10: at (0.343, -0.824, -0.223)
C11: at (0.168, -1.719, -1.268)
C12: at (0.075, -3.083, -1.006)
C13: at (-0.152, -4.028, -2.148)
F14: at (0.640, -3.745, -3.190)
F15: at (0.079, -5.299, -1.807)
F16: at (-1.413, -3.964, -2.596)
C17: at (0.168, -3.555, 0.298)
C18: at (0.345, -2.655, 1.339)
H19: at (1.834, 3.650, -0.106)
H20: at (1.843, 5.084, -1.281)
H21: at (-0.568, 4.857, -1.592)
H22: at (-1.711, 3.596, 0.270)
H23: at (-1.596, 2.131, 1.957)
H24: at (-1.402, 0.791, 0.811)
H25: at (0.302, 1.409, 3.284)
H26: at (1.191, -0.754, 3.052)
H27: at (0.448, 0.229, -0.437)
H28: at (0.114, -1.357, -2.284)
H29: at (0.109, -4.615, 0.495)
H30: at (0.422, -3.021, 2.354)